Calculated positions (pm) and forces (nN, ±0.014), distorted molecules. Atoms in the order of the SMILES, hydrogens last

# CC(=O)CCC(=O)/N=C/B(O)O

Energy above the relaxed shape: 34 zJ

| atom | x (pm) | y (pm) | z (pm) | Fx (nN) | Fy (nN) | Fz (nN) |
| --- | --- | --- | --- | --- | --- | --- |
| C1 | -241.5 | 129.2 | 227.1 | 0.936 | 2.534 | -1.819 |
| C2 | -146.7 | 56.2 | 135.3 | 0.394 | -0.109 | -0.750 |
| O3 | -129.3 | 87.6 | 18.2 | -0.306 | -0.393 | 1.556 |
| C4 | -70.1 | -60.9 | 197.8 | -2.842 | -0.264 | -0.080 |
| C5 | 8.2 | -134.7 | 93.8 | 0.938 | -0.574 | -0.353 |
| C6 | 117.1 | -45.3 | 41.3 | -0.358 | 0.755 | -1.469 |
| O7 | 176.1 | 35.7 | 107.7 | 0.457 | 0.358 | 0.877 |
| N8 | 149.3 | -65.1 | -93.9 | 0.465 | -1.007 | -0.931 |
| C9 | 127.5 | 23.4 | -183.7 | -1.637 | 1.649 | 2.077 |
| B10 | 164.0 | -3.9 | -334.0 | 1.286 | -1.336 | -0.952 |
| O11 | 225.9 | -123.3 | -362.2 | -0.857 | 1.795 | -0.688 |
| O12 | 141.9 | 83.7 | -436.3 | -1.403 | 2.001 | 1.584 |
| H13 | -321.3 | 66.6 | 257.1 | -1.294 | -1.115 | 0.498 |
| H14 | -187.8 | 161.8 | 315.2 | 0.167 | -0.043 | 0.429 |
| H15 | -281.2 | 220.0 | 175.7 | 0.404 | -1.301 | 0.580 |
| H16 | -144.9 | -127.3 | 247.8 | 0.762 | 0.665 | -0.624 |
| H17 | -9.6 | -21.3 | 277.2 | 0.799 | 0.253 | 0.421 |
| H18 | -52.2 | -171.3 | 9.6 | 0.150 | 0.216 | 0.624 |
| H19 | 60.4 | -219.3 | 138.8 | -0.225 | -0.261 | -0.052 |
| H20 | 75.5 | 116.6 | -148.5 | 0.650 | -0.831 | -0.744 |
| H21 | 234.9 | -172.9 | -281.4 | 0.113 | -0.486 | 0.733 |
| H22 | 96.1 | 167.0 | -405.5 | 1.397 | -2.501 | -0.920 |

# O=C(O)C/C=C\c1cccc(CF)c1

Energy above the relaxed shape: 26 zJ

| atom | x (pm) | y (pm) | z (pm) | Fx (nN) | Fy (nN) | Fz (nN) |
| --- | --- | --- | --- | --- | --- | --- |
| O1 | -155.0 | -124.6 | 315.7 | 0.026 | 0.017 | 0.013 |
| C2 | -215.1 | -178.5 | 226.5 | 0.055 | 0.001 | -0.076 |
| O3 | -343.0 | -219.1 | 239.2 | -0.040 | -0.018 | -0.009 |
| C4 | -161.4 | -206.4 | 88.3 | 0.015 | 0.055 | 0.064 |
| C5 | -219.0 | -109.8 | -11.4 | -0.020 | -0.038 | 0.027 |
| C6 | -155.3 | -5.7 | -66.5 | -0.012 | 0.010 | -0.035 |
| C7 | -17.7 | 39.9 | -41.1 | 0.150 | 0.082 | -0.089 |
| C8 | 39.7 | 41.2 | 86.4 | 3.256 | 1.730 | -4.899 |
| C9 | 170.2 | 85.9 | 103.7 | 0.067 | 0.036 | -0.146 |
| C10 | 245.3 | 129.7 | -4.7 | 0.003 | 0.007 | 0.093 |
| C11 | 188.5 | 131.2 | -131.8 | 0.007 | 0.019 | -0.022 |
| C12 | 267.6 | 175.6 | -251.3 | 0.034 | -0.050 | -0.020 |
| F13 | 369.3 | 262.0 | -214.2 | -0.006 | 0.015 | 0.005 |
| C14 | 57.6 | 87.9 | -148.8 | -0.062 | -0.038 | 0.031 |
| H15 | -370.7 | -194.2 | 328.2 | -0.010 | 0.006 | 0.015 |
| H16 | -53.1 | -199.6 | 92.3 | -0.010 | -0.008 | 0.008 |
| H17 | -190.6 | -307.7 | 60.8 | -0.004 | -0.024 | -0.019 |
| H18 | -321.0 | -129.0 | -42.0 | -0.008 | 0.008 | -0.005 |
| H19 | -209.2 | 50.1 | -142.4 | 0.001 | 0.003 | 0.010 |
| H20 | -13.2 | 12.7 | 165.4 | -3.401 | -1.839 | 5.062 |
| H21 | 213.2 | 87.2 | 202.8 | -0.007 | -0.001 | 0.013 |
| H22 | 346.4 | 165.1 | 9.1 | -0.007 | -0.007 | -0.014 |
| H23 | 314.6 | 90.6 | -301.0 | -0.022 | 0.025 | 0.013 |
| H24 | 204.0 | 227.7 | -322.8 | -0.010 | 0.001 | -0.007 |
| H25 | 12.6 | 90.6 | -247.4 | 0.003 | 0.008 | -0.008 |